## Calculated bond strengths (isolated molecules, 298.15 K, from a machine-learned potential, ±0.5 kcal/mol)

### C#Cc1cccnc1O[N+](=O)[O-]

| bond | radicals formed | bond dissociation enthalpy (kcal/mol) |
| --- | --- | --- |
| C-C | [C]#C + O=[N+]([O-])Oc1[c]cccn1 | 140.7 |
| C-H | [C]#Cc1cccnc1O[N+](=O)[O-] + hydrogen atom, [H] | 132.7 |
| C-H | C#Cc1c[c]cnc1O[N+](=O)[O-] + hydrogen atom, [H] | 114.4 |
| C-H | C#Cc1[c]ccnc1O[N+](=O)[O-] + hydrogen atom, [H] | 114.3 |
| C-H | C#Cc1cc[c]nc1O[N+](=O)[O-] + hydrogen atom, [H] | 109.1 |
| C-O | C#Cc1[c]nccc1 + [O][N+](=O)[O-] | 91.7 |
| N-O | C#Cc1cccnc1[O] + O=[N+][O-] | 19.5 |

### C[Si](C)(C)C1CCNCN1

| bond | radicals formed | bond dissociation enthalpy (kcal/mol) |
| --- | --- | --- |
| C-H | [CH2][Si](C)(C)C1CCNCN1 + hydrogen atom, [H] | 101.1 |
| C-H | C[Si](C)(C)C1[CH]CNCN1 + hydrogen atom, [H] | 99.4 |
| N-H | C[Si](C)(C)C1CC[N]CN1 + hydrogen atom, [H] | 95.5 |
| N-H | C[Si](C)(C)C1CCNC[N]1 + hydrogen atom, [H] | 94.5 |
| C-Si | methyl radical, [CH3] + C[Si](C)C1CCNCN1 | 92.8 |
| C-H | C[Si](C)(C)C1C[CH]NCN1 + hydrogen atom, [H] | 92.1 |
| C-H | C[Si](C)(C)C1CCN[CH]N1 + hydrogen atom, [H] | 90.7 |
| C-H | C[Si](C)(C)[C]1CCNCN1 + hydrogen atom, [H] | 86.5 |
| C-Si | C[Si](C)C + [CH]1CCNCN1 | 80.1 |

### CC(=O)NCC(F)F

| bond | radicals formed | bond dissociation enthalpy (kcal/mol) |
| --- | --- | --- |
| C-F | CC(=O)NC[CH]F + fluorine atom, [F] | 121.8 |
| N-H | CC(=O)[N]CC(F)F + hydrogen atom, [H] | 109.0 |
| C-H | CC(=O)NC[C](F)F + hydrogen atom, [H] | 103.3 |
| C-H | [CH2]C(=O)NCC(F)F + hydrogen atom, [H] | 98.5 |
| C-N | CC([NH])=O + [CH2]C(F)F | 97.6 |
| C-N | acetyl radical, C[C]=O + [NH]CC(F)F | 97.3 |
| C-H | CC(=O)N[CH]C(F)F + hydrogen atom, [H] | 94.4 |
| C-C | methyl radical, [CH3] + O=[C]NCC(F)F | 89.6 |
| C-C | [CH2]NC(C)=O + F[CH]F | 89.2 |